## Bonds broken and formed, calculated (gas phase, 298.15 K, bond dissociation enthalpies in kJ/mol, ±3 kJ/mol)

C=Cc1ccc(S)c(Cc2ccccc2)c1 + ClCl -> C=Cc1ccc(S)c(CCl)c1 + Clc1ccccc1: ΔH -81 kJ/mol
  broken: C-C in C=Cc1ccc(S)c(Cc2ccccc2)c1 385, Cl-Cl in ClCl 242
  formed: C-Cl in C=Cc1ccc(S)c(CCl)c1 303, C-Cl in Clc1ccccc1 405